A distorted molecule, calculated forces (eV/Å, ±0.009) and positions (Å). Atoms in the order of the SMILES, hydrogens last

## CP(C)[C@H]1O[C@@H]1[S@@](C)=O

Energy above the relaxed shape: 0.246 eV

atom  Fx (eV/Å)  Fy (eV/Å)  Fz (eV/Å)  x (Å)   y (Å)   z (Å)
C1    0.506      -0.007     -1.968     -1.779  -1.641  -1.874
P2    -0.081     -0.689     1.332      -2.033  -0.294  -0.694
C3    1.329      0.937      -2.159     -1.339  1.084   -1.565
C4    -0.092     -0.779     1.566      -0.590  -0.712  0.376
O5    0.026      0.246      -0.083     0.764   -0.634  -0.107
C6    -0.487     -0.316     -0.511     0.368   0.289   0.904
S7    0.484      -0.707     -1.019     1.162   0.045   2.503
C8    -0.286     -0.746     0.025      2.774   0.603   1.905
O9    -0.427     0.858      0.798      0.634   1.086   3.373
H10   -0.010     0.086      0.136      -1.990  -2.621  -1.453
H11   -0.882     -0.050     0.544      -0.739  -1.636  -2.308
H12   0.421      -0.153     0.737      -2.467  -1.493  -2.746
H13   0.138      -0.076     0.505      -1.942  1.259   -2.480
H14   -1.051     0.145      0.642      -0.292  0.896   -1.960
H15   -0.059     -0.243     0.128      -1.349  2.028   -1.016
H16   0.127      1.101      -0.913     -0.744  -1.613  1.055
H17   0.138      -0.248     0.102      0.276   1.342   0.615
H18   0.255      0.139      0.206      3.448   0.517   2.741
H19   -0.074     0.743      -0.006     2.691   1.603   1.538
H20   0.023      -0.239     -0.062     3.092   -0.044  1.097